Bond lengths and angles, calculated (isolated molecules, atoms numbered as in the SMILES, hydrogens last)

C=C[C@@H](CC(=O)O)C[C@@H](C=C)[C@@H]1CO1:

| bond | length (Å) |
| --- | --- |
| C1=C2 | 1.333 |
| C2-C3 | 1.503 |
| C3-C4 | 1.532 |
| C4-C5 | 1.503 |
| C5=O6 | 1.205 |
| C5-O7 | 1.351 |
| C3-C8 | 1.536 |
| C8-C9 | 1.533 |
| C9-C10 | 1.503 |
| C10=C11 | 1.333 |
| C9-C12 | 1.502 |
| C12-C13 | 1.460 |
| C13-O14 | 1.432 |
| O14-C12 | 1.436 |
| C1-H15 | 1.080 |
| C1-H16 | 1.081 |
| C2-H17 | 1.086 |
| C3-H18 | 1.095 |
| C4-H19 | 1.091 |
| C4-H20 | 1.087 |
| O7-H21 | 0.966 |
| C8-H22 | 1.090 |
| C8-H23 | 1.094 |
| C9-H24 | 1.095 |
| C10-H25 | 1.085 |
| C11-H26 | 1.081 |
| C11-H27 | 1.080 |
| C12-H28 | 1.087 |
| C13-H29 | 1.082 |
| C13-H30 | 1.083 |

| angle | value (degrees) |
| --- | --- |
| C1-C2-C3 | 127.1 |
| C2-C3-C4 | 113.5 |
| C2-C3-C8 | 108.5 |
| C4-C3-C8 | 114.8 |
| C3-C4-C5 | 115.2 |
| C4-C5-O6 | 125.8 |
| C4-C5-O7 | 112.4 |
| O6-C5-O7 | 121.7 |
| C3-C8-C9 | 115.6 |
| C8-C9-C10 | 109.0 |
| C8-C9-C12 | 111.7 |
| C10-C9-C12 | 112.4 |
| C9-C10-C11 | 126.4 |
| C9-C12-C13 | 121.6 |

C=C[C@@H](CC(=O)O)C[C@@H](C=C)[C@H]1CO1:

| bond | length (Å) |
| --- | --- |
| C1=C2 | 1.332 |
| C2-C3 | 1.500 |
| C3-C4 | 1.545 |
| C4-C5 | 1.503 |
| C5=O6 | 1.204 |
| C5-O7 | 1.351 |
| C3-C8 | 1.532 |
| C8-C9 | 1.528 |
| C9-C10 | 1.501 |
| C10=C11 | 1.332 |
| C9-C12 | 1.514 |
| C12-C13 | 1.463 |
| C13-O14 | 1.433 |
| O14-C12 | 1.427 |
| C1-H15 | 1.080 |
| C1-H16 | 1.083 |
| C2-H17 | 1.084 |
| C3-H18 | 1.093 |
| C4-H19 | 1.089 |
| C4-H20 | 1.088 |
| O7-H21 | 0.966 |
| C8-H22 | 1.093 |
| C8-H23 | 1.093 |
| C9-H24 | 1.094 |
| C10-H25 | 1.087 |
| C11-H26 | 1.083 |
| C11-H27 | 1.081 |
| C12-H28 | 1.086 |
| C13-H29 | 1.082 |
| C13-H30 | 1.082 |

| angle | value (degrees) |
| --- | --- |
| C1-C2-C3 | 123.6 |
| C2-C3-C4 | 112.3 |
| C2-C3-C8 | 111.6 |
| C4-C3-C8 | 110.3 |
| C3-C4-C5 | 113.0 |
| C4-C5-O6 | 125.3 |
| C4-C5-O7 | 112.6 |
| O6-C5-O7 | 122.1 |
| C3-C8-C9 | 112.9 |
| C8-C9-C10 | 111.2 |
| C8-C9-C12 | 112.5 |
| C10-C9-C12 | 109.1 |
| C9-C10-C11 | 124.6 |
| C9-C12-C13 | 123.8 |

C=C[C@@H](CC(=O)O)C[C@H](C=C)[C@H]1CO1:

| bond | length (Å) |
| --- | --- |
| C1=C2 | 1.332 |
| C2-C3 | 1.501 |
| C3-C4 | 1.536 |
| C4-C5 | 1.502 |
| C5=O6 | 1.203 |
| C5-O7 | 1.350 |
| C3-C8 | 1.533 |
| C8-C9 | 1.532 |
| C9-C10 | 1.501 |
| C10=C11 | 1.332 |
| C9-C12 | 1.509 |
| C12-C13 | 1.459 |
| C13-O14 | 1.433 |
| O14-C12 | 1.431 |
| C1-H15 | 1.081 |
| C1-H16 | 1.082 |
| C2-H17 | 1.087 |
| C3-H18 | 1.090 |
| C4-H19 | 1.089 |
| C4-H20 | 1.091 |
| O7-H21 | 0.965 |
| C8-H22 | 1.095 |
| C8-H23 | 1.094 |
| C9-H24 | 1.093 |
| C10-H25 | 1.086 |
| C11-H26 | 1.082 |
| C11-H27 | 1.080 |
| C12-H28 | 1.087 |
| C13-H29 | 1.083 |
| C13-H30 | 1.082 |

| angle | value (degrees) |
| --- | --- |
| C1-C2-C3 | 124.3 |
| C2-C3-C4 | 110.1 |
| C2-C3-C8 | 111.2 |
| C4-C3-C8 | 108.8 |
| C3-C4-C5 | 112.2 |
| C4-C5-O6 | 125.9 |
| C4-C5-O7 | 111.6 |
| O6-C5-O7 | 122.5 |
| C3-C8-C9 | 114.3 |
| C8-C9-C10 | 110.3 |
| C8-C9-C12 | 111.3 |
| C10-C9-C12 | 109.0 |
| C9-C10-C11 | 124.4 |
| C9-C12-C13 | 121.4 |

C=C[C@H](CC(=O)O)C[C@@H](C=C)CC(=O)O:

| bond | length (Å) |
| --- | --- |
| C1=C2 | 1.332 |
| C2-C3 | 1.499 |
| C3-C4 | 1.536 |
| C4-C5 | 1.502 |
| C5=O6 | 1.202 |
| C5-O7 | 1.352 |
| C3-C8 | 1.531 |
| C8-C9 | 1.531 |
| C9-C10 | 1.500 |
| C10=C11 | 1.332 |
| C9-C12 | 1.536 |
| C12-C13 | 1.502 |
| C13=O14 | 1.202 |
| C13-O15 | 1.351 |
| C1-H16 | 1.083 |
| C1-H17 | 1.080 |
| C2-H18 | 1.087 |
| C3-H19 | 1.091 |
| C4-H20 | 1.092 |
| C4-H21 | 1.088 |
| O7-H22 | 0.965 |
| C8-H23 | 1.095 |
| C8-H24 | 1.094 |
| C9-H25 | 1.092 |
| C10-H26 | 1.086 |
| C11-H27 | 1.082 |
| C11-H28 | 1.080 |
| C12-H29 | 1.089 |
| C12-H30 | 1.091 |
| O15-H31 | 0.965 |

| angle | value (degrees) |
| --- | --- |
| C1-C2-C3 | 124.3 |
| C2-C3-C4 | 110.3 |
| C2-C3-C8 | 111.4 |
| C4-C3-C8 | 108.8 |
| C3-C4-C5 | 112.5 |
| C4-C5-O6 | 125.9 |
| C4-C5-O7 | 111.7 |
| O6-C5-O7 | 122.4 |
| C3-C8-C9 | 115.0 |
| C8-C9-C10 | 109.9 |
| C8-C9-C12 | 110.9 |
| C10-C9-C12 | 110.4 |
| C9-C10-C11 | 124.2 |
| C9-C12-C13 | 112.1 |

C=C[C@@H](CC(=O)O)C[C@@H](C=C)NC(C)=O:

| bond | length (Å) |
| --- | --- |
| C1=C2 | 1.332 |
| C2-C3 | 1.501 |
| C3-C4 | 1.536 |
| C4-C5 | 1.501 |
| C5=O6 | 1.203 |
| C5-O7 | 1.352 |
| C3-C8 | 1.530 |
| C8-C9 | 1.533 |
| C9-C10 | 1.504 |
| C10=C11 | 1.331 |
| C9-N12 | 1.446 |
| N12-C13 | 1.360 |
| C13-C14 | 1.508 |
| C13=O15 | 1.220 |
| C1-H16 | 1.082 |
| C1-H17 | 1.080 |
| C2-H18 | 1.086 |
| C3-H19 | 1.092 |
| C4-H20 | 1.089 |
| C4-H21 | 1.092 |
| O7-H22 | 0.965 |
| C8-H23 | 1.094 |
| C8-H24 | 1.094 |
| C9-H25 | 1.091 |
| C10-H26 | 1.084 |
| C11-H27 | 1.080 |
| C11-H28 | 1.081 |
| N12-H29 | 1.005 |
| C14-H30 | 1.088 |
| C14-H31 | 1.088 |
| C14-H32 | 1.087 |

| angle | value (degrees) |
| --- | --- |
| C1-C2-C3 | 124.3 |
| C2-C3-C4 | 110.5 |
| C2-C3-C8 | 109.5 |
| C4-C3-C8 | 111.3 |
| C3-C4-C5 | 112.1 |
| C4-C5-O6 | 126.0 |
| C4-C5-O7 | 111.8 |
| O6-C5-O7 | 122.2 |
| C3-C8-C9 | 115.1 |
| C8-C9-C10 | 109.9 |
| C8-C9-N12 | 111.4 |
| C10-C9-N12 | 112.0 |
| C9-C10-C11 | 126.0 |
| C9-N12-C13 | 122.9 |

C=C[C@@H](CC(=O)O)C[C@H](C=C)NC(C)=O:

| bond | length (Å) |
| --- | --- |
| C1=C2 | 1.333 |
| C2-C3 | 1.500 |
| C3-C4 | 1.535 |
| C4-C5 | 1.502 |
| C5=O6 | 1.203 |
| C5-O7 | 1.352 |
| C3-C8 | 1.529 |
| C8-C9 | 1.532 |
| C9-C10 | 1.502 |
| C10=C11 | 1.331 |
| C9-N12 | 1.463 |
| N12-C13 | 1.356 |
| C13-C14 | 1.510 |
| C13=O15 | 1.221 |
| C1-H16 | 1.080 |
| C1-H17 | 1.083 |
| C2-H18 | 1.087 |
| C3-H19 | 1.091 |
| C4-H20 | 1.088 |
| C4-H21 | 1.091 |
| O7-H22 | 0.965 |
| C8-H23 | 1.089 |
| C8-H24 | 1.093 |
| C9-H25 | 1.091 |
| C10-H26 | 1.083 |
| C11-H27 | 1.080 |
| C11-H28 | 1.083 |
| N12-H29 | 1.003 |
| C14-H30 | 1.088 |
| C14-H31 | 1.086 |
| C14-H32 | 1.089 |

| angle | value (degrees) |
| --- | --- |
| C1-C2-C3 | 124.4 |
| C2-C3-C4 | 110.5 |
| C2-C3-C8 | 111.5 |
| C4-C3-C8 | 109.0 |
| C3-C4-C5 | 112.6 |
| C4-C5-O6 | 125.9 |
| C4-C5-O7 | 111.8 |
| O6-C5-O7 | 122.3 |
| C3-C8-C9 | 113.5 |
| C8-C9-C10 | 111.1 |
| C8-C9-N12 | 112.2 |
| C10-C9-N12 | 111.4 |
| C9-C10-C11 | 123.0 |
| C9-N12-C13 | 123.9 |